## Proton affinities, computed (isolated molecules, 298.15 K, ±0.03 eV)

### CC(C)c1cc(C#N)cc(S(C)(=O)=O)c1

{"ion_formed": "CC(C)c1cc(C#N)cc(S(C)(=O)=[OH+])c1", "atom": "O", "proton_affinity_ev": 8.349}
{"ion_formed": "CC(C)c1cc(C#[NH+])cc(S(C)(=O)=O)c1", "atom": "N", "proton_affinity_ev": 8.317}

### CC(C)c1cc(CN)cc(C2CC2)c1

{"ion_formed": "CC(C)c1cc(C[NH3+])cc(C2CC2)c1", "atom": "N", "proton_affinity_ev": 9.740}

### CC(C)c1cc(CO)cc(C(N)=O)c1

{"ion_formed": "CC(C)c1cc(CO)cc(C(N)=[OH+])c1", "atom": "O", "proton_affinity_ev": 9.486}
{"ion_formed": "CC(C)c1cc(C[OH2+])cc(C(N)=O)c1", "atom": "O", "proton_affinity_ev": 8.352}

### CC(C)c1cc(N)cc(C#N)c1

{"ion_formed": "CC(C)c1cc([NH3+])cc(C#N)c1", "atom": "N", "proton_affinity_ev": 8.798}
{"ion_formed": "CC(C)c1cc(N)cc(C#[NH+])c1", "atom": "N", "proton_affinity_ev": 8.676}

### CCc1cc(C(=O)O)cc([N+](=O)[O-])c1

{"ion_formed": "CCc1cc(C(O)=[OH+])cc([N+](=O)[O-])c1", "atom": "O", "proton_affinity_ev": 8.264}

### CCc1cc(C(=O)OC)cc(N(C)C)c1

{"ion_formed": "CCc1cc(C(=O)OC)cc([NH+](C)C)c1", "atom": "N", "proton_affinity_ev": 9.800}
{"ion_formed": "CCc1cc(C(=[OH+])OC)cc(N(C)C)c1", "atom": "O", "proton_affinity_ev": 9.124}

### CCc1cc(C(C)=O)cc(C(C)(C)C)c1

{"ion_formed": "CCc1cc(C(C)=[OH+])cc(C(C)(C)C)c1", "atom": "O", "proton_affinity_ev": 9.140}